Calculated geometry and vibrations (isolated molecules, Å, at the energy minimum)

CC(=O)N[N@@]1C[C@H]1B(O)O, C4H9BN2O3

Frequencies (harmonic, cm-1): 48, 71, 101, 139, 156, 213, 215, 336, 403, 417, 433, 518, 542, 588, 622, 643, 668, 745, 806, 820, 905, 956, 999, 1026, 1048, 1057, 1065, 1106, 1119, 1131, 1191, 1275, 1288, 1308, 1408, 1437, 1451, 1479, 1492, 1505, 1531, 1733, 3059, 3134, 3140, 3145, 3150, 3234, 3609, 3635, 3845
Zero-point energy: 4.088 eV
Entropy at 298.15 K (vibrations below 60 cm^-1 counted as 60): 419.8 J/(mol K)
Rotational constants (GHz): 1.972, 1.041, 0.822

19
C4H9BN2O3
C -0.2946 -2.4834 1.4260
N -0.8752 -0.5447 0.0981
O 0.9218 -1.7865 -0.5108
H -1.5869 1.8264 0.0481
O 2.1726 0.5729 0.0001
C 0.0336 1.2234 -1.2962
H -1.2129 -2.2303 1.9510
N -0.9546 0.1189 -1.1587
H 0.5442 -2.3975 2.1129
C -0.0286 -1.6017 0.2351
H -0.3427 -3.5137 1.0823
C -1.3756 1.5200 -0.9677
H 1.9706 -0.3000 -0.3725
O 1.2791 2.7211 0.2883
H -1.7694 -0.6162 0.5558
H 2.0583 2.8037 0.8436
H 0.3085 1.3291 -2.3397
H -2.0591 1.8776 -1.7220
B 1.2109 1.4809 -0.2739

CCc1c(C(=O)C(=O)c2nnc(C#N)[nH]2)ncc2nnncc12, C13H8N8O2

Frequencies (harmonic, cm-1): 17, 25, 42, 66, 79, 89, 100, 111, 127, 145, 178, 204, 214, 217, 238, 264, 317, 322, 346, 396, 413, 456, 465, 480, 494, 523, 551, 572, 604, 616, 621, 647, 660, 704, 717, 722, 752, 794, 803, 831, 841, 879, 909, 945, 954, 966, 986, 1035, 1039, 1078, 1085, 1115, 1126, 1158, 1172, 1217, 1244, 1287, 1296, 1320, 1357, 1370, 1402, 1415, 1416, 1450, 1461, 1473, 1492, 1500, 1508, 1518, 1557, 1567, 1628, 1637, 1754, 1769, 2302, 3042, 3066, 3115, 3136, 3141, 3188, 3193, 3633
Zero-point energy: 5.745 eV
Entropy at 298.15 K (vibrations below 60 cm^-1 counted as 60): 599.4 J/(mol K)
Rotational constants (GHz): 0.467, 0.153, 0.130

31
C13H8N8O2
H 1.9548 -0.4056 4.4562
C -0.6115 0.0513 0.1566
N 2.2177 -0.9646 1.3547
N -0.1751 1.2053 0.7410
H -1.3859 0.3624 -3.9438
C 0.0130 -0.7768 2.4851
O -1.3359 -2.0711 1.0297
C -0.9115 -0.0985 -1.1852
N -0.4845 3.4526 -3.3375
H -0.9568 -2.2243 -1.2585
H -0.9801 -1.4411 -2.8254
H -3.2049 -2.4091 -2.3212
H -3.3425 -0.6502 -2.3625
O -0.5737 -0.6592 3.5344
H -3.2869 -1.4982 -0.8131
N 2.2671 -0.5702 3.5128
H 0.2864 3.1966 0.4736
C -1.0456 1.2026 -3.3531
C -0.7757 1.0798 -1.9685
C -0.3549 2.2664 -1.3735
C -0.7176 -1.0424 1.1586
N -0.9113 2.3303 -4.0022
C -2.8961 -1.4895 -1.8285
C -1.3706 -1.3847 -1.8090
N 5.6145 -0.3614 4.5251
C 4.6937 -0.4960 3.8378
N 3.5274 -0.8904 1.7331
C 3.5323 -0.6525 3.0293
N -0.2157 3.4280 -2.0820
C -0.0544 2.2808 0.0090
C 1.4844 -0.7703 2.4272

CC(C)(CC(F)F)c1cn(B(O)O)cc1Cl, C9H13BClF2NO2

Frequencies (harmonic, cm-1): 27, 32, 42, 64, 102, 118, 156, 166, 188, 243, 246, 270, 287, 304, 314, 333, 347, 380, 416, 435, 481, 506, 518, 526, 553, 568, 601, 608, 671, 681, 686, 746, 832, 857, 909, 952, 960, 966, 1007, 1030, 1031, 1049, 1065, 1094, 1128, 1156, 1190, 1214, 1232, 1250, 1278, 1323, 1331, 1343, 1380, 1401, 1405, 1426, 1444, 1464, 1476, 1478, 1497, 1498, 1511, 1525, 1557, 1605, 3033, 3040, 3056, 3101, 3107, 3112, 3117, 3130, 3140, 3259, 3282, 3882, 3905
Zero-point energy: 6.115 eV
Entropy at 298.15 K (vibrations below 60 cm^-1 counted as 60): 541.4 J/(mol K)
Rotational constants (GHz): 0.602, 0.301, 0.264

29
C9H13BClF2NO2
B 1.5380 1.5270 2.9084
C -2.4847 0.3642 -1.0371
H 1.0454 -0.9207 -2.6827
C 0.9291 1.2437 -0.6636
F -3.3968 0.8947 -1.8997
H 0.2378 -0.6806 1.9077
H 0.1719 -2.4533 -2.5801
C -0.8084 -2.1861 -0.0690
H -1.3120 -2.9559 -0.6536
C 0.5259 0.0362 1.1607
O 2.1944 2.6694 3.2469
H -2.0824 -1.3122 -2.2554
H 0.0451 -2.6462 0.4295
N 1.1884 1.1891 1.5415
H 2.4238 3.2433 2.5173
H 1.4397 0.9318 4.7430
C 0.3421 0.0191 -0.1965
C -0.3353 -1.0665 -0.9976
H -1.5050 -1.8297 0.6858
H -2.0168 1.1865 -0.4980
C 1.4312 1.9296 0.4029
C 0.6599 -1.6716 -1.9957
Cl 1.0049 1.8171 -2.2834
O 1.1775 0.6404 3.8686
F -3.1938 -0.3696 -0.1324
C -1.5172 -0.4938 -1.8053
H -1.1367 0.1292 -2.6146
H 1.5007 -2.1158 -1.4636
H 1.9336 2.8808 0.4158